Bond dissociation enthalpies, calculated (gas phase, 298.15 K, from a machine-learned potential, ±2 kJ/mol)

C=CCC(=O)C=CCS

bond: radicals formed; bond dissociation enthalpy (kJ/mol)
C-S: [CH2]C=CC(=O)CC=C + sulfanyl radical ([SH]); 239
C-C: allyl radical ([CH2]C=C) + O=[C]C=CCS; 286
C-H: C=CCC(=O)C=C[CH]S + hydrogen atom ([H]); 330
C-H: C=C[CH]C(=O)C=CCS + hydrogen atom ([H]); 341
S-H: C=CCC(=O)C=CC[S] + hydrogen atom ([H]); 367
C-C: vinyl radical ([CH]=C) + [CH2]C(=O)C=CCS; 395
C-C: [CH]=CC(=O)CC=C + [CH2]S; 397
C-C: C=CC[C]=O + [CH]=CCS; 403
C-H: C=CCC(=O)C=[C]CS + hydrogen atom ([H]); 452
C-H: C=[C]CC(=O)C=CCS + hydrogen atom ([H]); 455
C-H: C=CCC(=O)[C]=CCS + hydrogen atom ([H]); 460
C-H: [CH]=CCC(=O)C=CCS + hydrogen atom ([H]); 465

CSc1cc(N)no1

C-S: methyl radical ([CH3]) + Nc1cc([S])on1; 274
C-S: C[S] + Nc1c[c]on1; 385
N-H: CSc1cc([NH])no1 + hydrogen atom ([H]); 395
C-H: [CH2]Sc1cc(N)no1 + hydrogen atom ([H]); 400
C-N: CSc1c[c]no1 + amino radical ([NH2]); 459
C-H: CSc1[c]c(N)no1 + hydrogen atom ([H]); 509

CC(CCF)C(C)(C)C

C-C: C[CH]CCF + tert-butyl radical (C[C](C)C); 343
C-C: C[C](C)C(C)CCF + methyl radical ([CH3]); 355
C-C: methyl radical ([CH3]) + CC(C)(C)[CH]CCF; 361
C-C: C[CH]C(C)(C)C + [CH2]CF; 362
C-C: [CH2]C(C)C(C)(C)C + [CH2]F; 380
C-H: C[C](CCF)C(C)(C)C + hydrogen atom ([H]); 405
C-H: CC([CH]CF)C(C)(C)C + hydrogen atom ([H]); 414
C-H: CC(C[CH]F)C(C)(C)C + hydrogen atom ([H]); 415
C-H: [CH2]C(CCF)C(C)(C)C + hydrogen atom ([H]); 420
C-H: [CH2]C(C)(C)C(C)CCF + hydrogen atom ([H]); 424
C-F: [CH2]CC(C)C(C)(C)C + fluorine atom ([F]); 472

N#CCC1CCOC1=O

C-C: [CH2]C#N + O=C1[CH]CCO1; 327
C-H: N#CC[C]1CCOC1=O + hydrogen atom ([H]); 391
C-H: N#C[CH]C1CCOC1=O + hydrogen atom ([H]); 392
C-H: N#CCC1C[CH]OC1=O + hydrogen atom ([H]); 409
C-H: N#CCC1[CH]COC1=O + hydrogen atom ([H]); 418
C-C: [C]#N + [CH2]C1CCOC1=O; 505

CC(CS)C1CC1

C-S: [CH2]C(C)C1CC1 + sulfanyl radical ([SH]); 314
C-C: C[CH]C1CC1 + [CH2]S; 338
C-C: methyl radical ([CH3]) + SC[CH]C1CC1; 358
S-H: CC(C[S])C1CC1 + hydrogen atom ([H]); 363
C-H: C[C](CS)C1CC1 + hydrogen atom ([H]); 393
C-H: CC([CH]S)C1CC1 + hydrogen atom ([H]); 393
C-C: C[CH]CS + [CH]1CC1; 403
C-H: [CH2]C(CS)C1CC1 + hydrogen atom ([H]); 427
C-H: CC(CS)[C]1CC1 + hydrogen atom ([H]); 446
C-H: CC(CS)C1[CH]C1 + hydrogen atom ([H]); 456

O=Cc1cnccc1O

C-H: O=[C]c1cnccc1O + hydrogen atom ([H]); 391
O-H: [O]c1ccncc1C=O + hydrogen atom ([H]); 430
C-C: formyl radical ([CH]=O) + Oc1[c]cncc1; 444
C-H: O=Cc1[c]nccc1O + hydrogen atom ([H]); 447
C-H: O=Cc1cn[c]cc1O + hydrogen atom ([H]); 452
C-H: O=Cc1cnc[c]c1O + hydrogen atom ([H]); 485
C-O: O=Cc1[c]ccnc1 + hydroxyl radical ([OH]); 504

CSCOCS(C)(=O)=O

C-S: [CH2]OCSC + C[S](=O)=O; 285
C-S: CSCOC[S](=O)=O + methyl radical ([CH3]); 298
C-S: C[S] + [CH2]OCS(C)(=O)=O; 307
C-S: methyl radical ([CH3]) + CS(=O)(=O)COC[S]; 311
C-O: [CH2]SC + CS(=O)(=O)C[O]; 344
C-O: CSC[O] + [CH2]S(C)(=O)=O; 361
C-H: [CH2]SCOCS(C)(=O)=O + hydrogen atom ([H]); 397
C-H: CS[CH]OCS(C)(=O)=O + hydrogen atom ([H]); 398
C-H: CSCO[CH]S(C)(=O)=O + hydrogen atom ([H]); 404
C-H: [CH2]S(=O)(=O)COCSC + hydrogen atom ([H]); 438

O=C1CC(O)CN1Cl

Cl-N: O=C1CC(O)C[N]1 + chlorine atom ([Cl]); 267
C-O: O=C1C[CH]CN1Cl + hydroxyl radical ([OH]); 394
C-H: O=C1CC(O)[CH]N1Cl + hydrogen atom ([H]); 396
C-H: O=C1C[C](O)CN1Cl + hydrogen atom ([H]); 400
C-H: O=C1[CH]C(O)CN1Cl + hydrogen atom ([H]); 405
O-H: [O]C1CC(=O)N(Cl)C1 + hydrogen atom ([H]); 447